**Conformers, calculated (isolated molecules, atoms numbered as in the SMILES, hydrogens last, from a machine-learned potential, ±0.4 kJ/mol)**

**FC(F)/C=C/C=C/[SiH3]**

conformer: shape | relative energy (kJ/mol)
- 1: F1-C2-C4-C5 -122°; C4-C5-C6-C7 180° | 0.0
- 2: F1-C2-C4-C5 -121°; C4-C5-C6-C7 -33° | 11.8

16
FC(F)/C=C/C=C/[SiH3] conformer 1, 0.0 kJ/mol
F -4.076 0.195 0.086
C -3.093 0.322 -0.847
F -3.553 -0.292 -1.972
C -1.847 -0.331 -0.377
C -0.700 0.346 -0.253
C 0.546 -0.250 0.200
C 1.697 0.434 0.320
Si 3.280 -0.342 0.895
H -2.968 1.382 -1.066
H -1.919 -1.386 -0.141
H -0.675 1.402 -0.502
H 0.512 -1.307 0.447
H 1.676 1.490 0.060
H 4.325 -0.214 -0.140
H 3.767 0.321 2.120
H 3.028 -1.769 1.172

16
FC(F)/C=C/C=C/[SiH3] conformer 2, 11.8 kJ/mol
F -1.119 -0.684 -3.550
C -0.127 0.124 -3.083
F 0.990 -0.195 -3.793
C 0.092 -0.117 -1.636
C -0.038 0.861 -0.736
C 0.132 0.690 0.711
C -0.172 -0.427 1.393
Si 0.097 -0.581 3.221
H -0.392 1.155 -3.314
H 0.369 -1.126 -1.356
H -0.266 1.862 -1.086
H 0.517 1.552 1.247
H -0.603 -1.255 0.836
H -1.180 -0.826 3.921
H 1.003 -1.709 3.515
H 0.696 0.676 3.709

**FC(F)/C=C/C=C\[SiH3]**

- 1: F1-C2-C4-C5 -122°; C4-C5-C6-C7 178° | 0.0
- 2: F1-C2-C4-C5 -120°; C4-C5-C6-C7 41° | 11.3
- 3: F1-C2-C4-C5 123°; C4-C5-C6-C7 -42° | 13.2

16
FC(F)/C=C/C=C\[SiH3] conformer 1, 0.0 kJ/mol
F 1.151 3.642 -0.002
C 0.298 2.787 0.628
F 0.102 3.295 1.877
C 0.894 1.431 0.712
C 0.285 0.362 0.186
C 0.833 -0.981 0.262
C 0.241 -2.091 -0.219
Si -1.391 -2.217 -1.105
H -0.654 2.807 0.101
H 1.844 1.355 1.226
H -0.666 0.495 -0.318
H 1.793 -1.065 0.762
H 0.779 -3.022 -0.065
H -2.477 -2.527 -0.153
H -1.726 -0.961 -1.802
H -1.306 -3.309 -2.092

16
FC(F)/C=C/C=C\[SiH3] conformer 2, 11.3 kJ/mol
F -1.321 -1.079 3.028
C -0.657 -0.044 2.444
F -1.508 1.018 2.467
C -0.300 -0.384 1.044
C 0.969 -0.412 0.631
C 1.393 -0.720 -0.736
C 0.787 -0.296 -1.859
Si -0.641 0.893 -2.008
H 0.206 0.198 3.062
H -1.127 -0.633 0.389
H 1.755 -0.221 1.355
H 2.290 -1.327 -0.818
H 1.228 -0.640 -2.790
H -1.940 0.189 -1.981
H -0.617 1.882 -0.917
H -0.517 1.576 -3.310

16
FC(F)/C=C/C=C\[SiH3] conformer 3, 13.2 kJ/mol
F -2.647 -0.248 -2.205
C -2.341 0.116 -0.927
F -2.853 1.356 -0.730
C -0.863 0.097 -0.740
C -0.160 1.156 -0.334
C 1.289 1.137 -0.120
C 1.978 0.150 0.481
Si 1.291 -1.372 1.304
H -2.867 -0.570 -0.263
H -0.385 -0.846 -0.974
H -0.675 2.096 -0.177
H 1.821 2.018 -0.465
H 3.053 0.291 0.540
H -0.030 -1.102 1.901
H 1.153 -2.493 0.351
H 2.237 -1.786 2.359

**FC(F)/C=C\C=C/[SiH3]**

- 1: F1-C2-C4-C5 -121°; C4-C5-C6-C7 -178° | 0.0
- 2: F1-C2-C4-C5 -122°; C4-C5-C6-C7 -179° | 0.2
- 3: F1-C2-C4-C5 -119°; C4-C5-C6-C7 59° | 9.4
- 4: F1-C2-C4-C5 158°; C4-C5-C6-C7 61° | 20.0
- 5: F1-C2-C4-C5 10°; C4-C5-C6-C7 -61° | 22.7

16
FC(F)/C=C\C=C/[SiH3] conformer 1, 0.0 kJ/mol
F -1.185 3.506 -0.482
C -1.323 2.242 -0.970
F -2.513 2.213 -1.633
C -1.358 1.273 0.156
C -0.506 0.253 0.335
C 0.610 -0.106 -0.527
C 1.415 -1.165 -0.314
Si 1.316 -2.388 1.090
H -0.534 2.079 -1.699
H -2.157 1.446 0.864
H -0.660 -0.371 1.207
H 0.795 0.519 -1.392
H 2.203 -1.322 -1.044
H 0.309 -3.430 0.809
H 2.635 -3.029 1.241
H 0.955 -1.721 2.356

16
FC(F)/C=C\C=C/[SiH3] conformer 2, 0.2 kJ/mol
F -1.237 1.865 2.981
C -0.122 1.629 2.236
F 0.729 2.666 2.477
C -0.478 1.605 0.793
C -0.272 0.577 -0.041
C 0.317 -0.710 0.293
C 0.516 -1.693 -0.607
Si 0.117 -1.612 -2.427
H 0.344 0.724 2.613
H -0.932 2.519 0.433
H -0.578 0.712 -1.073
H 0.604 -0.880 1.324
H 0.955 -2.612 -0.231
H 0.702 -2.793 -3.085
H -1.342 -1.608 -2.651
H 0.678 -0.389 -3.034

16
FC(F)/C=C\C=C/[SiH3] conformer 3, 9.4 kJ/mol
F -0.622 -1.443 1.896
C 0.120 -0.302 1.822
F 0.510 -0.017 3.096
C -0.708 0.819 1.305
C -0.461 1.493 0.179
C 0.621 1.236 -0.785
C 0.835 0.098 -1.466
Si -0.213 -1.445 -1.498
H 1.010 -0.511 1.234
H -1.529 1.108 1.948
H -1.086 2.353 -0.037
H 1.268 2.088 -0.974
H 1.688 0.109 -2.139
H 0.405 -2.505 -0.678
H -0.266 -1.912 -2.897
H -1.573 -1.170 -1.007

16
FC(F)/C=C\C=C/[SiH3] conformer 4, 20.0 kJ/mol
F -1.268 -2.960 0.013
C -0.561 -1.798 -0.051
F 0.714 -2.086 0.315
C -1.191 -0.807 0.877
C -0.599 0.266 1.407
C 0.771 0.747 1.172
C 1.291 1.130 -0.004
Si 0.436 1.203 -1.652
H -0.541 -1.492 -1.097
H -2.218 -1.032 1.131
H -1.176 0.839 2.125
H 1.379 0.840 2.068
H 2.321 1.474 0.023
H -1.029 1.250 -1.489
H 0.895 2.406 -2.371
H 0.776 0.018 -2.468

**FC(F)/C=C\C=C/c1ccc(Cl)cc1**

- 1: F1-C2-C4-C5 -125°; C4-C5-C6-C7 171°; C6-C7-C8-C9 -41° | 0.0
- 2: F1-C2-C4-C5 -123°; C4-C5-C6-C7 -58°; C6-C7-C8-C9 148° | 10.2

**FC(F)/C=C\C=C\c1ccc(Cl)cc1**

- 1: F1-C2-C4-C5 -121°; C4-C5-C6-C7 179°; C6-C7-C8-C9 180° | 0.0
- 2: F1-C2-C4-C5 98°; C4-C5-C6-C7 -39°; C6-C7-C8-C9 167° | 7.5
- 3: F1-C2-C4-C5 -37°; C4-C5-C6-C7 -35°; C6-C7-C8-C9 -173° | 23.1

**FC(F)/C=C/C=C/c1cccs1**

- 1: F1-C2-C4-C5 122°; C4-C5-C6-C7 -180°; C6-C7-C8-C9 -180° | 0.0
- 2: F1-C2-C4-C5 121°; C4-C5-C6-C7 -180°; C6-C7-C8-C9 0° | 4.5
- 3: F1-C2-C4-C5 124°; C4-C5-C6-C7 -28°; C6-C7-C8-C9 176° | 12.7
- 4: F1-C2-C4-C5 7°; C4-C5-C6-C7 -29°; C6-C7-C8-C9 176° | 16.2
- 5: F1-C2-C4-C5 7°; C4-C5-C6-C7 -31°; C6-C7-C8-C9 -12° | 20.6